Computed proton affinities of COCC(F)Cl (isolated molecules, 298.15 K, ±1.8 kJ/mol)

ion formed	atom	proton affinity (kJ/mol)
C[OH+]CC(F)Cl	O	783.1